Bond dissociation enthalpy by substituent (calculated, gas phase, 298.15 K, ±0.4 kcal/mol)

substituent	molecule	product	bond dissociation enthalpy (kcal/mol)
H	CC(N)(O)F	CC(N)([O])F + [H]	106.7
propynyl	CC#CCC(N)(O)F	CC#CCC(N)([O])F + [H]	107.2
methylthio	CSCC(N)(O)F	CSCC(N)([O])F + [H]	107.3
chloro	NC(O)(F)CCl	NC([O])(F)CCl + [H]	107.7
cyanomethyl	N#CCCC(N)(O)F	N#CCCC(N)([O])F + [H]	107.7
hydroxymethyl	NC(O)(F)CCO	NC([O])(F)CCO + [H]	110.5